# Enthalpies of isomers (calculated, isolated molecules, 298.15 K)

## C9H12F2O (±0.2 kcal/mol)

| isomer | ΔH relative to the lowest isomer listed (kcal/mol) |
| --- | --- |
| OCC[C@@H]1C=C[C@H](C(F)F)C=C1 | 0.0 |
| OCC[C@@H]1C=C[C@@H](C(F)F)C=C1 | 0.1 |

## C6H11FO (±0.18 kcal/mol)

| isomer | ΔH relative to the lowest isomer listed (kcal/mol) |
| --- | --- |
| C/C(=C\CCO)CF | 0.0 |
| C/C(=C/CCO)CF | 0.7 |

## C7H9NO2S (±0.5 kcal/mol)

| isomer | ΔH relative to the lowest isomer listed (kcal/mol) |
| --- | --- |
| N[C@H](CC(=O)O)c1cccs1 | 0.0 |
| CC(=O)CSC(=O)CCC#N | 13.5 |
| C=C/C=C(\NC(C)=O)C(=O)S | 19.0 |
| Cc1ccnc(S(C)(=O)=O)c1 | 19.6 |
| Cc1cccnc1S(C)(=O)=O | 20.3 |
| CCCC(=O)c1cc(S)on1 | 46.3 |
| CS(=O)(=O)[C@H]1C=C(CC#N)C1 | 55.7 |
| C[S@](=O)c1cc(C2CC2)on1 | 83.7 |